Computed addition of hydrogen cyanide to the carbonyl group with C#N by substituent (isolated molecules, 298.15 K, machine-learned potential, ±0.9 kcal/mol)

{"substituent": "methoxymethyl", "molecule": "COCCC(=O)Cc1ccc(C(F)(F)F)cc1", "product": "COCCC(O)(C#N)Cc1ccc(C(F)(F)F)cc1", "reaction_enthalpy_kcal_per_mol": -14.7}
{"substituent": "H", "molecule": "CC(=O)Cc1ccc(C(F)(F)F)cc1", "product": "CC(O)(C#N)Cc1ccc(C(F)(F)F)cc1", "reaction_enthalpy_kcal_per_mol": -12.1}
{"substituent": "hydroxy", "molecule": "O=C(CO)Cc1ccc(C(F)(F)F)cc1", "product": "N#CC(O)(CO)Cc1ccc(C(F)(F)F)cc1", "reaction_enthalpy_kcal_per_mol": -11.5}
{"substituent": "cyano", "molecule": "N#CCC(=O)Cc1ccc(C(F)(F)F)cc1", "product": "N#CCC(O)(C#N)Cc1ccc(C(F)(F)F)cc1", "reaction_enthalpy_kcal_per_mol": -10.9}
{"substituent": "isopropyl", "molecule": "CC(C)CC(=O)Cc1ccc(C(F)(F)F)cc1", "product": "CC(C)CC(O)(C#N)Cc1ccc(C(F)(F)F)cc1", "reaction_enthalpy_kcal_per_mol": -8.9}